**Electron affinities of radicals, calculated (gas phase, 298.15 K, ±2 kJ/mol)**

radical: anion | electron affinity (kJ/mol)
COC(=O)[C](CO)CC(C)=O: COC(=O)[C-](CO)CC(C)=O | 206
COC(=O)C(C[O])CC(C)=O: COC(=O)C(C[O-])CC(C)=O | 237
COC(=O)C([CH]C(C)=O)CO: COC(=O)C([CH-]C(C)=O)CO | 233
[CH2]C(=O)CC(CO)C(=O)OC: [CH2-]C(=O)CC(CO)C(=O)OC | 239
COC(=O)[CH]C(CO)CC(=O)O: COC(=O)[CH-]C(CO)CC(=O)O | 253
COC(=O)CC([CH]C(=O)O)CO: COC(=O)CC([CH-]C(=O)O)CO | 197
COC(=O)CC(CO)CC([O])=O: COC(=O)CC(CO)CC(=O)[O-] | 379
COC(=O)[CH]C(CO)[Si](C)(C)C: COC(=O)[CH-]C(CO)[Si](C)(C)C | 192
COC(=O)[CH]C(CO)c1cccs1: COC(=O)[CH-]C(CO)c1cccs1 | 220
COC(=O)CC(C[O])c1cccs1: COC(=O)CC(C[O-])c1cccs1 | 229
COC(C[O])CCC#N: COC(C[O-])CCC#N | 234
COC(CO)C[CH]C#N: COC(CO)C[CH-]C#N | 162
COC(C[O])CO: COC(C[O-])CO | 252
COC(C[O])COC(F)(F)F: COC(C[O-])COC(F)(F)F | 238
COC(C[O])CSC: COC(C[O-])CSC | 212
COCC(Br)C[O]: COCC(Br)C[O-] | 237
COCC(C)C[O]: COCC(C)C[O-] | 187
COCC(C[O])C1CC1: COCC(C[O-])C1CC1 | 188
COCC(C[O])CO: COCC(C[O-])CO | 252